# Geometry (computed, isolated molecules, Å, at the energy minimum)

28
C9H13N3OS2
C -0.428 -0.386 -1.180
H 3.823 1.230 -0.530
H -1.421 0.259 -3.472
H -2.466 -1.522 0.144
H -0.792 -0.494 1.418
S -0.273 1.394 -0.345
H 0.214 -0.293 -2.052
H 2.397 2.298 -0.582
C -2.171 0.238 -2.683
H -3.689 -1.085 -1.043
N 1.827 1.317 3.286
N 1.380 -1.191 3.575
C 0.232 -0.727 1.116
S 2.026 0.101 4.407
H -2.911 0.183 -0.071
N -1.744 -0.666 -1.630
H -2.320 1.262 -2.314
H 3.184 1.930 0.977
C 2.922 1.534 -0.007
C 1.012 -0.672 2.435
C 1.253 0.713 2.281
H 1.138 -1.762 -0.549
H -0.505 -2.321 -0.187
C -2.752 -0.771 -0.589
H -3.110 -0.116 -3.103
O 2.118 0.370 0.119
C 0.156 -1.458 -0.199
C 0.898 0.633 0.782

Structure: CO[C@@]12S[C@H](N(C)C)C[C@H]1c1nsnc12

22
C6H12N2OS
H 2.663 -1.316 1.286
H 1.773 -1.347 2.831
H 2.001 0.189 1.965
C 1.835 -0.884 1.851
N -1.797 0.617 0.951
H -1.657 -0.209 1.524
S 1.605 -1.282 -1.380
C -0.360 1.077 -1.560
N -0.597 1.396 0.894
O 0.608 -1.154 1.191
H -2.028 -0.314 -1.607
H -1.097 1.876 -1.535
C 0.275 0.916 -0.170
H -2.507 1.190 1.382
C 0.538 -0.593 -0.066
H -0.944 -0.480 -2.999
C -0.988 -0.278 -1.931
H 1.199 1.489 -0.087
H -0.621 -2.270 -0.914
H 0.411 1.343 -2.280
H -0.099 1.324 1.775
C -0.213 -1.291 -1.122

Structure: CO[C@@]12S[C@@H]1CC[C@H]2NN